Computed electron affinities of radicals (gas phase, 298.15 K, ±2 kJ/mol)

| radical | anion | electron affinity (kJ/mol) |
| --- | --- | --- |
| [CH2]C(=O)Nc1cocc1C#N | [CH2-]C(=O)Nc1cocc1C#N | 207.3 |
| CCC1=CC=C(C(=O)OC)[N]1 | CCc1ccc(C(=O)OC)[n-]1 | 259.1 |
| NC(=O)c1cc(C[O])oc1C(=O)O | NC(=O)c1cc(C[O-])oc1C(=O)O | 275.6 |
| CC(=O)[N]c1cocc1C#N | CC(=O)[N-]c1cocc1C#N | 302.5 |
| NC(=O)c1cc(CO)oc1C([O])=O | NC(=O)c1cc(CO)oc1C(=O)[O-] | 441.2 |